A relaxed molecule, calculated positions (Å). Atoms in the order of the SMILES, hydrogens last

{"atoms": ["F", "C", "F", "N", "C", "C", "C", "C", "F", "F", "F", "H", "H", "H", "H"],
 "positions": [[3.71, -1.45, 0.57], [2.92, -0.49, 1.08], [2.39, -0.99, 2.23], [1.95, -0.14, 0.1], [0.72, -0.15, 0.44], [-0.3, 0.2, -0.54], [-1.59, 0.19, -0.22], [-2.68, 0.54, -1.19], [-3.39, 1.59, -0.75], [-2.21, 0.84, -2.39], [-3.53, -0.48, -1.33], [3.53, 0.38, 1.33], [0.39, -0.42, 1.44], [0.03, 0.46, -1.54], [-1.94, -0.07, 0.77]]}

Bonds of each atom but hydrogen, with their lengths:
F1: C2 1.34
C2: F1 1.34, F3 1.36, N4 1.42, H12 1.09
F3: C2 1.36
N4: C2 1.42, C5 1.28
C5: N4 1.28, C6 1.46, H13 1.09
C6: C5 1.46, C7 1.33, H14 1.08
C7: C6 1.33, C8 1.50, H15 1.08
C8: C7 1.50, F9 1.34, F10 1.32, F11 1.34
F9: C8 1.34
F10: C8 1.32
F11: C8 1.34

Double bonds: N4=C5, C6=C7

N4=C5 E: C2 and C6 on opposite sides
C6=C7 E: C5 and C8 on opposite sides

SMILES: FC(F)/N=C/C=C/C(F)(F)F